## Heats of reaction (calculated, isolated molecules, 298.15 K, from a machine-learned potential, ±3 kJ/mol)

| reaction | heat of reaction (kJ/mol) | ΔG (kJ/mol) | log10 K |
| --- | --- | --- | --- |
| c1noc2c1COCC2 + chlorine (ClCl) → ClC1COCc2cnoc21 + hydrogen chloride (Cl) | -111 | -110 | 19.2 |
| c1noc2c1COCC2 + chlorine (ClCl) → ClC1Cc2oncc2CO1 + hydrogen chloride (Cl) | -136 | -134 | 23.4 |
| c1noc2c1COCC2 + nitric acid (O[N+](=O)[O-]) → O=[N+]([O-])c1noc2c1COCC2 + water (O) | -97 | -92 | 16.0 |
| c1noc2c1COCC2 + chlorine (ClCl) → Clc1noc2c1COCC2 + hydrogen chloride (Cl) | -113 | -111 | 19.5 |
| CC(C=O)c1cccs1 + nitric acid (O[N+](=O)[O-]) → CC(C=O)c1ccc([N+](=O)[O-])s1 + water (O) | -109 | -103 | 18.0 |
| CC(C=O)c1cccs1 + methane (C) → formaldehyde (C=O) + 2-isopropylthiophene (CC(C)c1cccs1) | 42 | 38 | -6.6 |
| CC(C=O)c1cccs1 + water (O) → CC(c1cccs1)C(O)O | -36 | 14 | -2.5 |
| CC(C=O)c1cccs1 + hydrogen peroxide (OO) → CC(C(=O)O)c1cccs1 + water (O) | -365 | -359 | 62.9 |
| CCC(N)CC(C)=O + methylamine (CN) → CCC(N)CC(C)=NC + water (O) | 1 | 6 | -1.1 |
| CCC(N)CC(C)=O + chlorine (ClCl) → CCC(N)CC(=O)CCl + hydrogen chloride (Cl) | -104 | -101 | 17.8 |
| CCC(N)CC(C)=O + methane (C) → 2-butanone (CCC(C)=O) + CCCN | 28 | 17 | -2.9 |
| CCC(N)CC(C)=O + hydrogen ([H][H]) → CCC(N)CC(C)O | -62 | -21 | 3.7 |
| COCC(=O)CC(=O)O + hydrogen ([H][H]) → COCC(O)CC(=O)O | -80 | -42 | 7.4 |
| COCC(=O)CC(=O)O + methylamine (CN) → CN=C(COC)CC(=O)O + water (O) | -7 | -1 | 0.2 |
| COCC(=O)CC(=O)O + methane (C) → CC(=O)CC(=O)O + dimethyl ether (COC) | 17 | 9 | -1.6 |
| COCC(=O)CC(=O)O + methane (C) → propionic acid (CCC(=O)O) + COCC=O | 35 | 23 | -4.0 |
| N#CCOC(=O)C(O)S + water (O) → NC(=O)COC(=O)C(O)S | -103 | -54 | 9.4 |
| N#CCOC(=O)C(O)S + methane (C) → hydrogen cyanide (C#N) + CCOC(=O)C(O)S | 3 | 1 | -0.2 |
| N#CCOC(=O)C(O)S + water (O) → N#CCO + O=C(O)C(O)S | 7 | 1 | -0.2 |
| N#CCOC(=O)C(O)S + chlorine (ClCl) → N#CCOC(=O)C(O)(S)Cl + hydrogen chloride (Cl) | -112 | -107 | 18.7 |
| C#CCC(C)N(C)C + chlorine (ClCl) → C#CCC(C)N(C)CCl + hydrogen chloride (Cl) | -145 | -143 | 25.1 |
| C#CCC(C)N(C)C + hydrogen ([H][H]) → C=CCC(C)N(C)C | -166 | -129 | 22.6 |
| C#CCC(C)N(C)C + methane (C) → C#CCCN(C)C + ethane (CC) | 16 | 10 | -1.8 |
| C#CCC(C)N(C)C + chlorine (ClCl) → C#CCC(C)(Cl)N(C)C + hydrogen chloride (Cl) | -153 | -149 | 26.1 |